**Computed molecules in contact (gas phase, best geometry found, against the relaxed molecules far apart, machine-learned potential, ±0.1 kcal/mol)**

{"pair": "CBN(C)C with furan, c1ccoc1", "binding_energy_kcal_per_mol": 3.3, "closest_contact": "H···O 2.78 Å"}
{"pair": "CCC(Br)Br with methanol, CO", "binding_energy_kcal_per_mol": 4.6, "closest_contact": "H···O 2.43 Å"}
{"pair": "methanol, CO with acetonitrile, CC#N", "binding_energy_kcal_per_mol": 4.9, "closest_contact": "H···N 2.42 Å"}
{"pair": "O=C=NCC=O with chloroform, ClC(Cl)Cl", "binding_energy_kcal_per_mol": 5.6, "closest_contact": "O···H 2.39 Å"}
{"pair": "C1CC1N1CC1 with N-methylacetamide, CNC(C)=O", "binding_energy_kcal_per_mol": 5.8, "closest_contact": "H···O 2.51 Å"}
{"pair": "CC(=O)/N=C/Cl with chloroform, ClC(Cl)Cl", "binding_energy_kcal_per_mol": 7.1, "closest_contact": "O···H 2.17 Å"}
{"pair": "C=CCN(C)C with aniline, Nc1ccccc1", "binding_energy_kcal_per_mol": 7.2, "closest_contact": "N···H 2.06 Å"}
{"pair": "BCS(C)(=O)=O with methanol, CO", "binding_energy_kcal_per_mol": 8.9, "closest_contact": "O···H 1.95 Å"}